**Reaction enthalpies from bond strengths, calculated (gas phase, 298.15 K, bond dissociation enthalpies in kJ/mol, ±3 kJ/mol)**

CC(=O)Nc1cc(C)cc(C(C)C)c1 + ClCl (chlorine) -> Cl (hydrogen chloride) + CC(=O)Nc1cc(C)cc(C(C)C)c1Cl; broken H-C in CC(=O)Nc1cc(C)cc(C(C)C)c1 472.6, Cl-Cl in ClCl (chlorine) 242.0; formed H-Cl in Cl (hydrogen chloride) 431.1, C-Cl in CC(=O)Nc1cc(C)cc(C(C)C)c1Cl 408.5; ΔH 714.6 - 839.6 = -125.0 kJ/mol